# Computed heats of reaction (gas phase, 298.15 K, from a machine-learned potential, ±0.6 kcal/mol)

reaction                                              type                                  heat of reaction (kcal/mol)  Gibbs energy of reaction (kcal/mol)
C#CN1CCC(C(C)(C)C)C1 + [H][H] = C=CN1CCC(C(C)(C)C)C1  hydrogenation of the C#C bond to C=C  -47.4                        -38.1